Reaction energies, calculated (gas phase, 298.15 K, ±0.8 kcal/mol)

reaction: ΔH (kcal/mol) | ΔG (kcal/mol)
CC(C)C=CC=Nc1ccco1 + ClCl (chlorine) ⇌ CC(C)C=CC=Nc1occc1Cl + Cl (hydrogen chloride): -25.9 | -25.3
CC(=O)NCC(O)C(O)C(C)=O + C#N (hydrogen cyanide) ⇌ CC(=O)NCC(O)C(O)C(C)(O)C#N: -10.5 | 2.2